## Computed bond strengths of CC(=N)NC(C)=O (gas phase, 298.15 K, ±1.8 kJ/mol)

bond: radicals formed; bond dissociation enthalpy (kJ/mol)
- C-C: [CH3] + CC(=O)N[C]=N; 380.8
- C-N: C[C]=N + CC([NH])=O; 421.6
- C-N: CC([NH])=N + C[C]=O; 383.6
- C-C: CC(=N)N[C]=O + [CH3]; 365.7
- C-H: [CH2]C(=N)NC(C)=O + [H]; 395.2
- N-H: CC(=[N])NC(C)=O + [H]; 404.5
- N-H: CC(=N)[N]C(C)=O + [H]; 442.7
- C-H: [CH2]C(=O)NC(C)=N + [H]; 410.8